Reaction energies (computed, gas phase, 298.15 K, ±0.6 kcal/mol)

{"reaction": "NCC1CCN(S)CC1 + chlorine, ClCl -> NCC1CCN(S)CC1Cl + hydrogen chloride, Cl", "type": "chlorination of a saturated carbon", "heat_of_reaction_kcal_per_mol": -31.2}
{"reaction": "NCC1CCN(S)CC1 + methane, C -> CC1CCN(S)CC1 + methylamine, CN", "type": "exchange of groups with methane", "heat_of_reaction_kcal_per_mol": 9.0}
{"reaction": "NCC1CCNCC1 + methane, C -> CC1CCNCC1 + methylamine, CN", "type": "exchange of groups with methane", "heat_of_reaction_kcal_per_mol": 4.2}
{"reaction": "NCC1CCNCC1 + chlorine, ClCl -> NCC1CCNC(Cl)C1 + hydrogen chloride, Cl", "type": "chlorination of a saturated carbon", "heat_of_reaction_kcal_per_mol": -37.3}
{"reaction": "NCN1CCC(N)CC1 + chlorine, ClCl -> NC1CCN(C(N)Cl)CC1 + hydrogen chloride, Cl", "type": "chlorination of a saturated carbon", "heat_of_reaction_kcal_per_mol": -37.5}
{"reaction": "NCN1CCC(N)CC1 + chlorine, ClCl -> NCN1CCC(N)(Cl)CC1 + hydrogen chloride, Cl", "type": "chlorination of a saturated carbon", "heat_of_reaction_kcal_per_mol": -37.6}
{"reaction": "NCN1CCC(O)CC1 -> NCN1CC=CCC1 + water, O", "type": "loss of water", "heat_of_reaction_kcal_per_mol": 11.2}
{"reaction": "NCN1CCC(O)CC1 -> NCN1CCC(=O)CC1 + hydrogen, [H][H]", "type": "loss of hydrogen from the alcohol", "heat_of_reaction_kcal_per_mol": 15.2}
{"reaction": "NCN1CCC(S)CC1 + chlorine, ClCl -> NCN1CCC(S)CC1Cl + hydrogen chloride, Cl", "type": "chlorination of a saturated carbon", "heat_of_reaction_kcal_per_mol": -36.4}
{"reaction": "NCN1CCC(S)CC1 + chlorine, ClCl -> NCN1CCC(S)C(Cl)C1 + hydrogen chloride, Cl", "type": "chlorination of a saturated carbon", "heat_of_reaction_kcal_per_mol": -29.7}
{"reaction": "NCN1CCCCC1 + chlorine, ClCl -> NCN1CCCCC1Cl + hydrogen chloride, Cl", "type": "chlorination of a saturated carbon", "heat_of_reaction_kcal_per_mol": -36.9}
{"reaction": "NCN1CCCCC1 + chlorine, ClCl -> NC(Cl)N1CCCCC1 + hydrogen chloride, Cl", "type": "chlorination of a saturated carbon", "heat_of_reaction_kcal_per_mol": -37.9}